**Bond dissociation enthalpies (computed, isolated molecules, 298.15 K, some bonds left out, machine-learned potential, ±0.02 eV)**

COc1ccc(N(OC(F)(F)F)C(=O)O)cc1

bond	radicals formed	bond dissociation enthalpy (eV)
C-O	methyl radical, [CH3] + [O]c1ccc(N(OC(F)(F)F)C(=O)O)cc1	2.794
C-O	methoxy radical, C[O] + O=C(O)N(OC(F)(F)F)c1cc[c]cc1	4.437
C-N	COc1cc[c]cc1 + O=C(O)[N]OC(F)(F)F	4.050
N-O	COc1ccc([N]C(=O)O)cc1 + [O]C(F)(F)F	2.142
C-O	COc1ccc(N([O])C(=O)O)cc1 + F[C](F)F	2.856
C-F	COc1ccc(N(O[C](F)F)C(=O)O)cc1 + fluorine atom, [F]	5.576
C-N	COc1ccc([N]OC(F)(F)F)cc1 + O=[C]O	2.828
C-O	COc1ccc(N([C]=O)OC(F)(F)F)cc1 + hydroxyl radical, [OH]	4.630
C-H	[CH2]Oc1ccc(N(OC(F)(F)F)C(=O)O)cc1 + hydrogen atom, [H]	4.242
C-H	COc1[c]cc(N(OC(F)(F)F)C(=O)O)cc1 + hydrogen atom, [H]	4.900
C-H	COc1c[c]c(N(OC(F)(F)F)C(=O)O)cc1 + hydrogen atom, [H]	4.955
O-H	COc1ccc(N(OC(F)(F)F)C([O])=O)cc1 + hydrogen atom, [H]	4.713

COCC(=O)NO

bond	radicals formed	bond dissociation enthalpy (eV)
C-O	methyl radical, [CH3] + [O]CC(=O)NO	3.661
C-O	methoxy radical, C[O] + [CH2]C(=O)NO	3.532
C-N	COC[C]=O + [NH]O	3.452
N-O	COCC([NH])=O + hydroxyl radical, [OH]	3.159
C-H	[CH2]OCC(=O)NO + hydrogen atom, [H]	4.222
C-H	CO[CH]C(=O)NO + hydrogen atom, [H]	3.855
N-H	COCC(=O)[N]O + hydrogen atom, [H]	3.818
O-H	COCC(=O)N[O] + hydrogen atom, [H]	3.518